## Bonds broken and formed, computed (gas phase, 298.15 K, bond dissociation enthalpies in kcal/mol, ±0.5 kcal/mol)

CCC(C)(CF)c1ccccc1 + Cl -> Clc1ccccc1 + CCC(C)CF
Broken: C-C in CCC(C)(CF)c1ccccc1 98.7, Cl-H in Cl 103.0
Formed: C-Cl in Clc1ccccc1 96.9, C-H in CCC(C)CF 97.2
ΔH = 201.7 - 194.1 = 7.6 kcal/mol

O=CC(CO)CCO + Cl -> O=CC(Cl)(CO)CCO + [H][H]
Broken: C-H in O=CC(CO)CCO 88.6, Cl-H in Cl 103.0
Formed: C-Cl in O=CC(Cl)(CO)CCO 73.9, H-H in [H][H] 104.1
ΔH = 191.6 - 178.0 = 13.6 kcal/mol